**Calculated bond dissociation enthalpies (gas phase, 298.15 K, some bonds left out, ±0.02 eV)**

**CSC1COC(C)C1**

bond	radicals formed	bond dissociation enthalpy (eV)
C-S	methyl radical, [CH3] + CC1CC([S])CO1	3.225
C-S	C[S] + CC1C[CH]CO1	3.079
C-C	CSC1C[CH]OC1 + methyl radical, [CH3]	3.769
C-H	[CH2]SC1COC(C)C1 + hydrogen atom, [H]	4.062
C-H	CS[C]1COC(C)C1 + hydrogen atom, [H]	3.986
C-H	CSC1CO[C](C)C1 + hydrogen atom, [H]	4.051
C-H	[CH2]C1CC(SC)CO1 + hydrogen atom, [H]	4.453
C-H	CSC1[CH]C(C)OC1 + hydrogen atom, [H]	4.233

**CSC1COC(C2CC2)C1**

bond	radicals formed	bond dissociation enthalpy (eV)
C-S	methyl radical, [CH3] + [S]C1COC(C2CC2)C1	3.221
C-S	C[S] + [CH]1COC(C2CC2)C1	3.084
C-C	CSC1C[CH]OC1 + [CH]1CC1	4.139
C-H	[CH2]SC1COC(C2CC2)C1 + hydrogen atom, [H]	4.063
C-H	CS[C]1COC(C2CC2)C1 + hydrogen atom, [H]	4.004
C-H	CSC1[CH]OC(C2CC2)C1 + hydrogen atom, [H]	3.989
C-H	CSC1CO[C](C2CC2)C1 + hydrogen atom, [H]	4.004
C-H	CSC1COC([C]2CC2)C1 + hydrogen atom, [H]	4.658
C-H	CSC1COC(C2[CH]C2)C1 + hydrogen atom, [H]	4.738
C-H	CSC1[CH]C(C2CC2)OC1 + hydrogen atom, [H]	4.227

**CSC1COC(CO)C1**

bond	radicals formed	bond dissociation enthalpy (eV)
C-S	methyl radical, [CH3] + OCC1CC([S])CO1	3.212
C-S	C[S] + OCC1C[CH]CO1	3.079
C-C	CSC1C[CH]OC1 + [CH2]O	3.682
C-O	[CH2]C1CC(SC)CO1 + hydroxyl radical, [OH]	4.186
C-H	[CH2]SC1COC(CO)C1 + hydrogen atom, [H]	4.063
C-H	CS[C]1COC(CO)C1 + hydrogen atom, [H]	3.990
C-H	CSC1[CH]OC(CO)C1 + hydrogen atom, [H]	4.042
C-H	CSC1CO[C](CO)C1 + hydrogen atom, [H]	4.052
C-H	CSC1COC([CH]O)C1 + hydrogen atom, [H]	4.085
O-H	CSC1COC(C[O])C1 + hydrogen atom, [H]	4.645
C-H	CSC1[CH]C(CO)OC1 + hydrogen atom, [H]	4.242

**CSC1COC(Cc2ccccc2)C1**

bond	radicals formed	bond dissociation enthalpy (eV)
C-S	methyl radical, [CH3] + [S]C1COC(Cc2ccccc2)C1	3.210
C-S	C[S] + [CH]1COC(Cc2ccccc2)C1	3.111
C-C	CSC1C[CH]OC1 + benzyl radical, [CH2]c1ccccc1	3.275
C-C	[CH2]C1CC(SC)CO1 + phenyl radical, [c]1ccccc1	4.545
C-H	[CH2]SC1COC(Cc2ccccc2)C1 + hydrogen atom, [H]	4.071
C-H	CS[C]1COC(Cc2ccccc2)C1 + hydrogen atom, [H]	4.028
C-H	CSC1[CH]OC(Cc2ccccc2)C1 + hydrogen atom, [H]	4.007
C-H	CSC1CO[C](Cc2ccccc2)C1 + hydrogen atom, [H]	4.066
C-H	CSC1COC([CH]c2ccccc2)C1 + hydrogen atom, [H]	3.992
C-H	CSC1COC(Cc2[c]cccc2)C1 + hydrogen atom, [H]	4.866
C-H	CSC1COC(Cc2c[c]ccc2)C1 + hydrogen atom, [H]	4.880
C-H	CSC1COC(Cc2cc[c]cc2)C1 + hydrogen atom, [H]	4.892
C-H	CSC1[CH]C(Cc2ccccc2)OC1 + hydrogen atom, [H]	4.297

**CSC1COC(Cl)C1**

bond	radicals formed	bond dissociation enthalpy (eV)
C-S	methyl radical, [CH3] + [S]C1COC(Cl)C1	3.221
C-S	C[S] + ClC1C[CH]CO1	3.062
C-Cl	CSC1C[CH]OC1 + chlorine atom, [Cl]	3.623
C-H	[CH2]SC1COC(Cl)C1 + hydrogen atom, [H]	4.072
C-H	CS[C]1COC(Cl)C1 + hydrogen atom, [H]	3.987
C-H	CSC1[CH]OC(Cl)C1 + hydrogen atom, [H]	4.130
C-H	CSC1CO[C](Cl)C1 + hydrogen atom, [H]	4.188
C-H	CSC1[CH]C(Cl)OC1 + hydrogen atom, [H]	4.183

**CSC1COC(F)C1**

bond	radicals formed	bond dissociation enthalpy (eV)
C-S	methyl radical, [CH3] + FC1CC([S])CO1	3.218
C-S	C[S] + FC1C[CH]CO1	3.063
C-F	CSC1C[CH]OC1 + fluorine atom, [F]	5.095
C-H	[CH2]SC1COC(F)C1 + hydrogen atom, [H]	4.074
C-H	CS[C]1COC(F)C1 + hydrogen atom, [H]	3.994
C-H	CSC1[CH]OC(F)C1 + hydrogen atom, [H]	4.140
C-H	CSC1CO[C](F)C1 + hydrogen atom, [H]	4.360
C-H	CSC1[CH]C(F)OC1 + hydrogen atom, [H]	4.283